Conformers (calculated, gas phase, atoms numbered as in the SMILES, hydrogens last, ±0.1 kcal/mol)

O=C[C@H]1CCC[C@]2(Cc3ncnc4c3CCCS4)NCCCC[C@@H]12:

conformer,shape,ΔE (kcal/mol)
1,O1-C2-C3-C4 7°; C6-C7-C8-C9 -77°; C7-C8-C9-N10 -83°; C2 on C3 axial; C8 on C7 axial; N19 on C7 equatorial; C23 on C24 equatorial; hydrogen bond N19-H···N10 2.12 Å,0.00
2,O1-C2-C3-C4 4°; C6-C7-C8-C9 -74°; C7-C8-C9-N10 -82°; C2 on C3 axial; C8 on C7 axial; N19 on C7 equatorial; C23 on C24 equatorial; hydrogen bond N19-H···N10 2.14 Å,1.80
3,O1-C2-C3-C4 161°; C6-C7-C8-C9 -75°; C7-C8-C9-N10 -83°; C2 on C3 axial; C8 on C7 axial; N19 on C7 equatorial; C23 on C24 equatorial; hydrogen bond N19-H···N10 2.13 Å,3.91
4,O1-C2-C3-C4 -143°; C6-C7-C8-C9 -176°; C7-C8-C9-N10 35°; C2 on C3 axial; C8 on C7 axial; N19 on C7 equatorial; C23 on C24 equatorial; hydrogen bond N19-H···N10 2.01 Å,3.93
5,O1-C2-C3-C4 4°; C6-C7-C8-C9 -68°; C7-C8-C9-N10 -80°; hydrogen bond N19-H···N10 2.22 Å,4.89

O=C[C@H]1CCC[C@@]2(Cc3ncnc4c3CCCS4)NCCCC[C@H]12:

conformer,shape,ΔE (kcal/mol)
1,O1-C2-C3-C4 110°; C6-C7-C8-C9 86°; C7-C8-C9-N10 80°; C2 on C3 equatorial; C8 on C7 axial; N19 on C7 equatorial; C23 on C24 equatorial; hydrogen bond N19-H···N10 2.10 Å,0.00
2,O1-C2-C3-C4 -104°; C6-C7-C8-C9 58°; C7-C8-C9-N10 -85°; C2 on C3 equatorial; C8 on C7 axial; N19 on C7 equatorial; C23 on C24 equatorial,0.69
3,O1-C2-C3-C4 114°; C6-C7-C8-C9 56°; C7-C8-C9-N10 -87°; C2 on C3 equatorial; C8 on C7 axial; N19 on C7 equatorial; C23 on C24 equatorial,0.83
4,O1-C2-C3-C4 -102°; C6-C7-C8-C9 173°; C7-C8-C9-N10 -70°; C2 on C3 equatorial; C8 on C7 axial; N19 on C7 equatorial; C23 on C24 equatorial; hydrogen bond N19-H···N10 2.05 Å,0.89
5,O1-C2-C3-C4 108°; C6-C7-C8-C9 176°; C7-C8-C9-N10 88°; C2 on C3 equatorial; C8 on C7 axial; N19 on C7 equatorial; C23 on C24 equatorial,1.09

C=CCCSCN:

conformer,shape,ΔE (kcal/mol)
1,C1-C2-C3-C4 115°; C2-C3-C4-S5 178°; C3-C4-S5-C6 72°; C4-S5-C6-N7 66°; S5-C6-N7-H17 51°,0.00
2,C1-C2-C3-C4 115°; C2-C3-C4-S5 179°; C3-C4-S5-C6 -73°; C4-S5-C6-N7 -66°; S5-C6-N7-H17 68°,0.20
3,C1-C2-C3-C4 114°; C2-C3-C4-S5 177°; C3-C4-S5-C6 178°; C4-S5-C6-N7 -70°; S5-C6-N7-H17 -51°,0.38
4,C1-C2-C3-C4 -119°; C2-C3-C4-S5 -178°; C3-C4-S5-C6 180°; C4-S5-C6-N7 -68°; S5-C6-N7-H17 67°,0.40
5,C1-C2-C3-C4 -117°; C2-C3-C4-S5 178°; C3-C4-S5-C6 70°; C4-S5-C6-N7 59°; S5-C6-N7-H17 64°,0.79

N#CC#Cn1nnc(OCC(=O)c2ccsc2)n1:

conformer,shape,ΔE (kcal/mol)
1,N7-C8-O9-C10 174°; C8-O9-C10-C11 -72°; O9-C10-C11-O12 0°; C10-C11-C13-C14 178°,0.00
2,N7-C8-O9-C10 -13°; C8-O9-C10-C11 -69°; O9-C10-C11-O12 3°; C10-C11-C13-C14 179°,0.10
3,N7-C8-O9-C10 -175°; C8-O9-C10-C11 66°; O9-C10-C11-O12 -156°; C10-C11-C13-C14 -172°,0.32
4,N7-C8-O9-C10 176°; C8-O9-C10-C11 -65°; O9-C10-C11-O12 157°; C10-C11-C13-C14 -13°,1.09

CCc1nnnc(SCCCO)c1CCCc1ccccc1:

conformer,shape,ΔE (kcal/mol)
1,C1-C2-C3-N4 2°; N6-C7-S8-C9 -2°; C7-S8-C9-C10 95°; S8-C9-C10-C11 -71°; C9-C10-C11-O12 -63°; hydrogen bond O12-H···N6 2.04 Å,0.00
2,C1-C2-C3-N4 17°; N6-C7-S8-C9 -13°; C7-S8-C9-C10 100°; S8-C9-C10-C11 -71°; C9-C10-C11-O12 -63°; hydrogen bond O12-H···N6 2.02 Å,0.65
3,C1-C2-C3-N4 -68°; N6-C7-S8-C9 0°; C7-S8-C9-C10 73°; S8-C9-C10-C11 -153°; C9-C10-C11-O12 58°; hydrogen bond O12-H···N6 2.21 Å,1.38
4,C1-C2-C3-N4 -88°; N6-C7-S8-C9 -4°; C7-S8-C9-C10 -78°; S8-C9-C10-C11 -66°; C9-C10-C11-O12 -178°,4.19
5,C1-C2-C3-N4 5°; N6-C7-S8-C9 3°; C7-S8-C9-C10 77°; S8-C9-C10-C11 -176°; C9-C10-C11-O12 -177°,5.70

C#CN1C[C@H](C)[C@H]1/C(C[C@@H](O)c1cnccn1)=N\OB(O)O:

conformer,shape,ΔE (kcal/mol)
1,C5-C7-C8-C9 123°; C7-C8-C9-C10 -80°; C8-C9-C10-O11 -175°; C9-C10-O11-H34 81°; C9-C10-C12-C13 101°; hydrogen bond O11-H···N17 2.26 Å; hydrogen bond O21-H···N18 2.14 Å,0.00
2,C5-C7-C8-C9 101°; C7-C8-C9-C10 86°; C8-C9-C10-O11 65°; C9-C10-O11-H34 -39°; C9-C10-C12-C13 -122°; hydrogen bond O21-H···N18 2.16 Å,0.82
3,C5-C7-C8-C9 102°; C7-C8-C9-C10 -75°; C8-C9-C10-O11 177°; C9-C10-O11-H34 -62°; C9-C10-C12-C13 -92°; hydrogen bond O21-H···N18 2.15 Å,1.27
4,C5-C7-C8-C9 112°; C7-C8-C9-C10 -96°; C8-C9-C10-O11 -49°; C9-C10-O11-H34 9°; C9-C10-C12-C13 -111°; hydrogen bond O11-H···N18 2.16 Å; hydrogen bond O21-H···N18 2.18 Å,1.70
5,C5-C7-C8-C9 -127°; C7-C8-C9-C10 -174°; C8-C9-C10-O11 -63°; C9-C10-O11-H34 58°; C9-C10-C12-C13 -142°; hydrogen bond O11-H···N18 2.13 Å,5.43